Calculated conformers (gas phase, atoms numbered as in the SMILES, hydrogens last, ±0.4 kJ/mol):

**C=C/C=C/C=C=O**

conformer,shape,energy above the lowest (kJ/mol)
1,C1-C2-C3-C4 -180°; C3-C4-C5-C6 -180°,0.00
2,C1-C2-C3-C4 180°; C3-C4-C5-C6 0°,6.04
3,C1-C2-C3-C4 30°; C3-C4-C5-C6 -178°,12.86
4,C1-C2-C3-C4 30°; C3-C4-C5-C6 17°,18.73

**CN(Cc1ccc(C#N)cc1)C(=O)CS**

conformer,shape,energy above the lowest (kJ/mol)
1,C1-N2-C3-C4 71°; N2-C3-C4-C5 73°; C1-N2-C12-O13 -167°; N2-C12-C14-S15 -81°; C12-C14-S15-H27 -60°,0.00
2,C1-N2-C3-C4 76°; N2-C3-C4-C5 63°; C1-N2-C12-O13 -172°; N2-C12-C14-S15 -87°; C12-C14-S15-H27 -55°,0.13
3,C1-N2-C3-C4 75°; N2-C3-C4-C5 -103°; C1-N2-C12-O13 -172°; N2-C12-C14-S15 78°; C12-C14-S15-H27 55°,1.33
4,C1-N2-C3-C4 74°; N2-C3-C4-C5 65°; C1-N2-C12-O13 -173°; N2-C12-C14-S15 76°; C12-C14-S15-H27 55°,1.53
5,C1-N2-C3-C4 77°; N2-C3-C4-C5 68°; C1-N2-C12-O13 -172°; N2-C12-C14-S15 166°; C12-C14-S15-H27 18°,4.38

**C=C[C@@H](N/C=C/OC(F)(F)F)c1ccco1**

conformer,shape,energy above the lowest (kJ/mol)
1,C1-C2-C3-N4 -128°; C2-C3-N4-C5 -171°; C3-N4-C5-C6 11°; C5-C6-O7-C8 -116°; C6-O7-C8-F9 64°,0.00
2,C1-C2-C3-N4 124°; C2-C3-N4-C5 -64°; C3-N4-C5-C6 -14°; C5-C6-O7-C8 -122°; C6-O7-C8-F9 -57°,3.03
3,C1-C2-C3-N4 11°; C2-C3-N4-C5 -173°; C3-N4-C5-C6 10°; C5-C6-O7-C8 -118°; C6-O7-C8-F9 -177°,6.07
4,C1-C2-C3-N4 123°; C2-C3-N4-C5 -171°; C3-N4-C5-C6 139°; C5-C6-O7-C8 -123°; C6-O7-C8-F9 -58°,6.53
5,C1-C2-C3-N4 -13°; C2-C3-N4-C5 -76°; C3-N4-C5-C6 -143°; C5-C6-O7-C8 115°; C6-O7-C8-F9 176°,6.72

**C=C[C@@H](N/C=C\OC(F)(F)F)c1ccco1**

conformer,shape,energy above the lowest (kJ/mol)
1,C1-C2-C3-N4 9°; C2-C3-N4-C5 -170°; C3-N4-C5-C6 -141°; C5-C6-O7-C8 127°; C6-O7-C8-F9 59°,0.00
2,C1-C2-C3-N4 122°; C2-C3-N4-C5 -171°; C3-N4-C5-C6 149°; C5-C6-O7-C8 -142°; C6-O7-C8-F9 -59°,0.61
3,C1-C2-C3-N4 123°; C2-C3-N4-C5 -68°; C3-N4-C5-C6 -148°; C5-C6-O7-C8 -166°; C6-O7-C8-F9 180°,1.41
4,C1-C2-C3-N4 -14°; C2-C3-N4-C5 -75°; C3-N4-C5-C6 -154°; C5-C6-O7-C8 -125°; C6-O7-C8-F9 -59°,2.16
5,C1-C2-C3-N4 114°; C2-C3-N4-C5 -69°; C3-N4-C5-C6 149°; C5-C6-O7-C8 130°; C6-O7-C8-F9 179°,3.41

**CO[C@@H]1C[C@@]1(C)OC(=O)c1c(C#N)nsc1C**

conformer,shape,energy above the lowest (kJ/mol)
1,C1-O2-C3-C4 157°; C4-C5-O7-C8 141°; C5-O7-C8-O9 4°; O7-C8-C10-C11 15°,0.00
2,C1-O2-C3-C4 158°; C4-C5-O7-C8 -73°; C5-O7-C8-O9 -4°; O7-C8-C10-C11 -10°,1.87
3,C1-O2-C3-C4 -84°; C4-C5-O7-C8 -74°; C5-O7-C8-O9 -5°; O7-C8-C10-C11 -16°,3.78

**CCc1cc(OC)[nH]n1**

conformer,shape,energy above the lowest (kJ/mol)
1,C1-C2-C3-C4 65°; C4-C5-O6-C7 0°,0.00
2,C1-C2-C3-C4 66°; C4-C5-O6-C7 -177°,12.78